Vibrations of CC(C)C[C@@H](O)[C@@H](O)S(C)(=O)=O, C7H16O4S, computed (gas phase, harmonic)

Vibrational wavenumbers, cm⁻¹: 27, 54, 81, 113, 161, 168, 198, 220, 229, 236, 264, 300, 311, 323, 340, 385, 425, 438, 452, 508, 522, 553, 635, 682, 772, 792, 835, 870, 931, 935, 970, 972, 979, 983, 1044, 1100, 1125, 1150, 1160, 1169, 1208, 1240, 1259, 1270, 1313, 1344, 1353, 1357, 1367, 1384, 1408, 1412, 1429, 1440, 1451, 1453, 1463, 1478, 1495, 1501, 1512, 1519, 3006, 3027, 3029, 3032, 3050, 3067, 3077, 3094, 3098, 3104, 3112, 3140, 3168, 3198, 3692, 3726
Zero-point energy: 626.2 kJ/mol
Entropy at 298.15 K (vibrations below 60 cm^-1 counted as 60): 489.7 J/(mol K)
Rotational constants (GHz): 1.445, 0.493, 0.434